Bonds broken and formed (computed, isolated molecules, 298.15 K, bond dissociation enthalpies in kJ/mol, ±1.6 kJ/mol)

CC#CF + hydrogen, [H][H] -> hydrogen fluoride, F + propyne, C#CC: ΔH -154.9 kJ/mol
  broken: F-C in CC#CF 538.1, H-H in hydrogen, [H][H] 435.4
  formed: F-H in hydrogen fluoride, F 570.3, C-H in propyne, C#CC 558.1